Computed positions (Å) and forces (kcal/mol/Å, ±0.2), distorted molecules. Atoms in the order of the SMILES, hydrogens last

C[S@](=O)[C@@H](CC(N)=O)C(=O)O:

Energy above the relaxed shape: 267.6 kcal/mol

20
positions, forces
C 0.749 1.932 0.206 109.1 -81.2 24.2
S -0.905 1.607 0.284 -71.1 20.4 34.8
O -1.388 1.883 1.725 12.3 1.6 -25.1
C -1.066 -0.191 0.265 19.6 -5.0 2.4
C -1.024 -0.935 -1.020 91.8 494.2 -71.0
C 0.497 -0.423 -1.833 -229.6 -409.8 385.7
N 1.170 -1.248 -1.339 341.1 -274.6 164.6
O 0.481 0.330 -2.500 10.6 559.7 -483.0
C -0.343 -0.812 1.366 99.9 -116.2 155.8
O 0.175 -1.997 1.401 -46.8 96.9 -47.9
O -0.169 -0.265 2.746 -83.0 76.1 -88.8
H 1.111 1.608 -0.891 -11.4 19.2 62.8
H 1.110 2.902 0.486 -15.5 18.8 -7.1
H 1.306 1.251 1.219 -32.8 35.5 -75.1
H -2.038 -0.235 0.642 -47.6 5.7 13.9
H -1.749 -0.384 -1.692 12.0 -15.8 13.3
H -1.229 -1.737 -1.007 -98.0 -440.0 17.6
H 2.481 -1.184 -1.501 -103.7 0.1 3.1
H 1.063 -2.132 -0.581 -15.0 89.8 -58.9
H -0.848 0.762 2.768 58.1 -75.5 -21.4

C[S@](=O)[C@H](O)[C@@H](O)Cc1ccc(C(F)(F)F)cc1:

Energy above the relaxed shape: 17.9 kcal/mol

31
positions, forces
C 2.566 -1.281 1.399 -27.9 21.0 -0.8
S 1.385 -1.813 2.679 0.8 -18.5 -22.3
O 1.201 -3.297 2.441 2.8 12.8 7.3
C -0.119 -1.025 1.916 15.0 33.5 33.3
O -1.085 -0.913 2.927 11.7 21.4 -1.1
C -0.623 -1.826 0.780 -27.5 -30.2 0.4
O -1.272 -2.982 1.329 26.8 -14.8 3.2
C -1.705 -1.128 0.015 26.7 34.7 -32.0
C -1.108 0.082 -0.723 -64.9 37.4 96.9
C -0.399 0.036 -1.842 25.0 -120.1 -56.5
C 0.187 1.090 -2.428 33.0 39.2 -47.5
C -0.027 2.333 -1.883 21.8 54.7 1.2
C 0.652 3.603 -2.495 -3.3 -61.3 14.1
F -0.180 4.615 -2.442 0.7 19.5 -3.5
F 0.983 3.356 -3.776 2.8 13.4 9.7
F 1.785 3.917 -1.813 -16.3 2.1 -14.6
C -0.766 2.525 -0.715 -18.1 -33.8 13.6
C -1.331 1.359 -0.113 37.7 14.9 -51.7
H 3.502 -1.742 1.593 16.1 -10.3 5.1
H 2.652 -0.187 1.483 1.6 -7.9 -2.2
H 2.184 -1.557 0.409 3.3 0.2 6.5
H 0.191 0.010 1.652 -3.6 -15.1 0.3
H -1.564 -1.733 2.954 -7.6 -17.9 -3.4
H 0.168 -2.104 0.101 8.5 -4.7 -4.8
H -0.533 -3.535 1.697 -16.0 12.4 -6.0
H -2.510 -0.822 0.650 -8.2 4.0 10.4
H -2.086 -1.790 -0.724 -8.5 -18.7 -11.2
H -0.259 -1.031 -2.299 -3.4 47.0 15.1
H 0.808 1.003 -3.354 -16.8 -0.6 23.2
H -0.937 3.517 -0.279 3.8 -11.8 -6.9
H -1.892 1.474 0.766 -16.2 -2.4 24.1